## Calculated geometry of C#C[C@H](C)OO, C4H6O2 (gas phase, Å, at the energy minimum)

Rotational constants (GHz): 4.266, 3.454, 2.040

12
C4H6O2
H -0.6453 -2.1414 -0.1445
H -0.4460 -1.5513 -1.8057
H 0.5942 2.4134 -0.2312
C -0.3903 -0.0211 -0.3071
H 0.7518 0.5657 3.2010
H 0.9525 -1.6466 -0.7178
C 0.0450 0.2002 1.0782
O 0.3328 0.8204 -1.1999
C 0.4235 0.3994 2.2051
O -0.0539 2.1797 -0.9087
C -0.1127 -1.4359 -0.7775
H -1.4515 0.2175 -0.3918